Geometry and vibrations, calculated (gas phase, Å, at the energy minimum):

CC(C)[C@@H](N)C(=O)NCN, C6H15N3O:

25
CC(C)[C@@H](N)C(=O)NCN
C -0.54 0.18 2.22
H 1.25 -1.38 -1.12
N -0.89 -2.07 -3.29
C 0.32 2.49 1.74
H 1.32 2.25 2.13
H -1.30 -2.76 -1.39
C 0.40 0.74 -0.06
N 1.77 0.26 0.18
O -1.64 -0.20 -0.93
C -0.43 -0.33 -0.77
H -1.35 1.54 0.79
H 0.48 1.55 -0.79
H 0.41 -0.12 2.66
H 2.39 1.04 0.30
H -1.16 0.56 3.04
N 0.25 -1.41 -1.21
C -0.44 -2.45 -1.97
H 0.25 -3.29 -2.05
H -1.56 -1.32 -3.19
H 0.44 3.28 0.99
H -0.26 2.90 2.57
C -0.36 1.26 1.16
H -1.03 -0.70 1.81
H -0.13 -1.74 -3.85
H 1.80 -0.27 1.04

Frequencies (harmonic, cm-1): 43, 64, 85, 112, 172, 212, 233, 248, 252, 285, 310, 319, 382, 404, 499, 523, 552, 616, 631, 774, 821, 839, 879, 904, 932, 964, 976, 996, 1048, 1070, 1111, 1137, 1170, 1208, 1223, 1236, 1282, 1302, 1356, 1375, 1404, 1408, 1413, 1417, 1425, 1490, 1492, 1505, 1514, 1517, 1548, 1661, 1668, 1726, 3025, 3027, 3041, 3071, 3083, 3095, 3103, 3111, 3119, 3136, 3508, 3510, 3598, 3598, 3606
Zero-point energy: 140.6 kcal/mol
Entropy at 298.15 K (vibrations below 60 cm^-1 counted as 60): 448.3 J/(mol K)
Rotational constants (GHz): 2.759, 0.687, 0.645

C[C@@H](Oc1nnns1)C(C)(C)C, C7H13N3OS:

25
C[C@@H](Oc1nnns1)C(C)(C)C
H 1.33 -1.80 -0.79
H -1.12 -2.03 -0.05
C -1.24 0.72 -2.01
N -1.80 1.83 -1.62
H -0.91 0.95 0.43
C -0.01 0.50 0.00
S -1.74 0.25 -3.58
C 0.37 -0.72 0.84
H -1.69 -1.13 1.36
H 1.66 0.34 2.25
C 0.74 -0.25 2.24
N -2.64 2.30 -2.57
H 2.45 -0.87 0.20
C 1.06 1.56 -0.18
H -0.60 -2.50 1.57
H -0.05 0.36 2.68
H 1.76 -2.37 0.82
H 0.68 2.35 -0.82
H 1.95 1.14 -0.64
C -0.84 -1.65 0.93
H 0.90 -1.11 2.89
C 1.55 -1.48 0.22
O -0.38 -0.00 -1.32
N -2.74 1.62 -3.64
H 1.32 2.00 0.78

Frequencies (harmonic, cm-1): 44, 52, 67, 132, 197, 214, 242, 250, 260, 270, 294, 308, 363, 373, 385, 464, 494, 528, 579, 599, 662, 699, 734, 811, 866, 915, 936, 954, 958, 965, 1012, 1028, 1076, 1101, 1109, 1148, 1249, 1266, 1269, 1312, 1325, 1379, 1381, 1403, 1405, 1419, 1434, 1487, 1493, 1496, 1498, 1509, 1515, 1517, 1521, 1531, 3031, 3033, 3040, 3059, 3076, 3104, 3108, 3112, 3119, 3123, 3125, 3142, 3145
Zero-point energy: 128.2 kcal/mol
Entropy at 298.15 K (vibrations below 60 cm^-1 counted as 60): 466.3 J/(mol K)
Rotational constants (GHz): 1.850, 0.448, 0.420